Reaction energies (calculated, gas phase, 298.15 K, from a machine-learned potential, ±0.03 eV)

reaction                                                                          type                                          reaction enthalpy (eV)
Cn1cnc(C(=O)O)n1 + chlorine (ClCl) = Cn1nc(C(=O)O)nc1Cl + hydrogen chloride (Cl)  chlorination of the aromatic ring             -1.120
Cn1cnc(C(=O)O)n1 + methylamine (CN) = CNC(=O)c1ncn(C)n1 + water (O)               condensation of the acid with methylamine     -0.433
C=CN(Cl)C(=O)O + hydrogen bromide (Br) = O=C(O)N(Cl)CCBr                          addition of hydrogen bromide to the C=C bond  -0.612
C=CN(Cl)C(=O)O + methanol (CO) = C=CN(Cl)C(=O)OC + water (O)                      esterification with methanol                  -0.214